# Reaction enthalpies from bond strengths, calculated (isolated molecules, 298.15 K, bond dissociation enthalpies in kJ/mol, ±2 kJ/mol)

CC(=O)CC(=O)C(F)F + BrBr (bromine) → CC(=O)CC(=O)Br + FC(F)Br: ΔH -40.9 kJ/mol
  broken: C-C in CC(=O)CC(=O)C(F)F 344.0, Br-Br in BrBr (bromine) 192.5
  formed: C-Br in CC(=O)CC(=O)Br 284.7, C-Br in FC(F)Br 292.7

NCC1CCC(C=O)C1 + OO (hydrogen peroxide) → O=CC1CCC(O)C1 + NCO: ΔH -237.7 kJ/mol
  broken: C-C in NCC1CCC(C=O)C1 334.5, O-O in OO (hydrogen peroxide) 209.5
  formed: C-O in O=CC1CCC(O)C1 395.1, C-O in NCO 386.6

C#CCC(F)OC(C)=O + CCl (chloromethane) → C (methane) + C#CC(Cl)C(F)OC(C)=O: ΔH 3.5 kJ/mol
  broken: H-C in C#CCC(F)OC(C)=O 383.1, C-Cl in CCl (chloromethane) 349.7
  formed: H-C in C (methane) 438.0, C-Cl in C#CC(Cl)C(F)OC(C)=O 291.3